Geometry and vibrations, computed (isolated molecules, Å, at the energy minimum)

O=C1N[C@H](Cc2ccccc2)[C@H]1OC(F)(F)F, C11H10F3NO2:

Harmonic vibrations (cm^-1): 26, 34, 35, 60, 74, 82, 115, 206, 225, 235, 278, 355, 394, 412, 434, 447, 482, 520, 548, 584, 609, 629, 638, 678, 713, 721, 733, 773, 824, 862, 879, 918, 931, 956, 990, 1006, 1009, 1019, 1044, 1050, 1090, 1109, 1152, 1173, 1184, 1191, 1200, 1207, 1230, 1233, 1262, 1272, 1321, 1333, 1341, 1362, 1380, 1392, 1425, 1485, 1489, 1533, 1633, 1654, 1874, 3042, 3075, 3099, 3103, 3170, 3171, 3189, 3198, 3210, 3626
Zero-point energy: 125.7 kcal/mol
Entropy at 298.15 K (vibrations below 60 cm^-1 counted as 60): 517.9 J/(mol K)
Rotational constants (GHz): 0.874, 0.239, 0.202

27
O=C1N[C@H](Cc2ccccc2)[C@H]1OC(F)(F)F C11H10F3NO2
H 2.7754 1.5691 3.0512
F -1.0071 -4.9964 -0.6513
H 2.1562 -0.2030 1.4514
F 0.4837 -3.4365 -0.6625
F -0.5679 -3.9234 -2.4662
H 1.9659 3.8836 2.7159
O -3.8248 -0.6990 -1.2189
N -1.8870 0.1100 -0.1367
C -2.6686 -0.7049 -0.9055
H -2.1094 0.9287 0.4047
H -1.1031 -1.5628 -2.2274
C -1.4550 -1.6143 -1.1980
H 0.5424 4.4152 0.7617
C 0.5440 2.4032 0.0183
C 1.7957 0.8073 1.3035
H -0.0718 2.6397 -0.8404
H 0.3302 0.4178 -1.7189
C 2.1462 1.8055 2.2049
C -0.6736 -0.7131 -0.2087
C -0.7117 -3.8123 -1.1435
C 0.9906 1.0947 0.2008
H 1.3546 -0.7353 -0.8589
O -1.6852 -2.9544 -0.8022
C 0.8917 3.4046 0.9198
C 0.5579 0.0002 -0.7363
H -0.4619 -1.2312 0.7270
C 1.6926 3.1070 2.0161

O=C1N[C@H](Cc2ccccc2)[C@@H]1OC(F)(F)F, C11H10F3NO2:

Harmonic vibrations (cm^-1): 30, 38, 43, 54, 69, 77, 142, 158, 208, 242, 339, 374, 388, 412, 436, 447, 485, 519, 542, 581, 618, 629, 646, 675, 713, 721, 760, 780, 842, 854, 862, 902, 928, 943, 979, 990, 1008, 1011, 1019, 1050, 1093, 1114, 1172, 1176, 1184, 1194, 1198, 1200, 1224, 1234, 1264, 1291, 1322, 1333, 1338, 1363, 1383, 1407, 1414, 1488, 1490, 1534, 1633, 1654, 1872, 3058, 3072, 3113, 3116, 3169, 3171, 3188, 3197, 3210, 3624
Zero-point energy: 125.8 kcal/mol
Entropy at 298.15 K (vibrations below 60 cm^-1 counted as 60): 517.7 J/(mol K)
Rotational constants (GHz): 0.878, 0.245, 0.210

27
O=C1N[C@H](Cc2ccccc2)[C@@H]1OC(F)(F)F C11H10F3NO2
N -0.1782 -1.3761 1.3535
C -1.9310 2.6625 1.3298
C 0.2729 3.5030 0.8651
H -0.6239 -0.8798 2.1075
C -1.6395 1.5072 0.6108
F 1.9445 -3.9094 -2.2131
H -1.2001 4.5609 2.0159
H 0.5997 0.2564 -1.5533
H 1.5316 2.2308 -0.3169
C 0.5610 2.3471 0.1492
C 0.7139 -2.3942 -0.2086
H -2.9052 2.7816 1.7828
H 1.6763 -2.8705 -0.0339
C 1.1555 -2.8587 -2.4415
H -2.3915 0.7360 0.5008
C -0.2971 -2.6682 0.9260
O -0.9214 -3.6183 1.3039
C -0.9743 3.6620 1.4604
H 1.0191 4.2796 0.9550
H -0.9591 -0.4153 -1.0827
F 1.9611 -1.7897 -2.5287
C -0.3905 1.3356 0.0145
O 0.2153 -2.7061 -1.4952
C -0.0533 0.0575 -0.7029
H 1.6093 -0.5012 0.5638
F 0.5544 -3.0267 -3.6006
C 0.6509 -0.9061 0.2385

CS[C@H]1c2ncnnc2[C@H](CC(=O)c2c[nH]nn2)[C@H]2CCS[C@H]21, C14H16N6OS2:

Harmonic vibrations (cm^-1): 17, 25, 45, 51, 78, 82, 98, 110, 125, 136, 149, 166, 190, 204, 211, 257, 275, 296, 310, 325, 340, 386, 449, 484, 492, 522, 539, 546, 592, 611, 618, 644, 660, 691, 705, 729, 740, 748, 784, 800, 827, 847, 849, 870, 890, 928, 949, 962, 967, 977, 981, 984, 997, 1019, 1030, 1036, 1043, 1062, 1096, 1114, 1119, 1125, 1162, 1171, 1195, 1205, 1225, 1226, 1243, 1258, 1270, 1284, 1301, 1310, 1322, 1329, 1346, 1352, 1356, 1364, 1375, 1382, 1393, 1410, 1442, 1451, 1472, 1486, 1490, 1494, 1503, 1571, 1590, 1595, 1742, 3015, 3044, 3048, 3048, 3056, 3064, 3068, 3072, 3098, 3114, 3128, 3140, 3150, 3204, 3299, 3662
Zero-point energy: 189.3 kcal/mol
Entropy at 298.15 K (vibrations below 60 cm^-1 counted as 60): 622.3 J/(mol K)
Rotational constants (GHz): 0.380, 0.152, 0.122

39
CS[C@H]1c2ncnnc2[C@H](CC(=O)c2c[nH]nn2)[C@H]2CCS[C@H]21 C14H16N6OS2
N -0.0025 -2.4457 2.4165
C -0.6094 -0.1721 -0.3988
H 0.1395 -1.9870 4.3981
C -0.0083 -1.5742 3.4102
C -2.8882 1.6285 3.3183
N -0.1763 -1.9770 1.1733
H -2.3993 2.2944 4.0259
S 0.1718 3.8109 0.1876
C -0.3610 0.2055 2.0937
H -1.1360 1.7115 -2.4913
N 1.8508 -4.0776 -3.7230
C -0.1244 -1.1581 -1.4532
C 1.3499 -1.4611 -1.3376
H -2.0149 2.1123 -1.0135
H -1.7003 -0.1140 -0.4824
N 3.0815 -3.9978 -3.1774
H -0.2284 2.2251 2.7240
C 1.8728 -2.5347 -2.1990
C -0.3538 -0.6792 0.9966
C 0.2718 2.0463 0.6236
C -1.0285 2.1064 -1.4790
C 3.1458 -3.0522 -2.2270
H 1.3045 1.8286 0.9001
O 2.0969 -0.8622 -0.5877
H 4.0300 -2.8245 -1.6627
C -0.4559 3.5133 -1.4965
N -0.1749 -0.2438 3.3209
H -3.9602 1.8094 3.3354
H 0.8675 1.1688 -1.2048
H 0.3643 3.5994 -2.2072
H -2.6904 0.5950 3.5903
C -0.0685 1.2542 -0.6514
S -2.3441 1.9916 1.6396
H -0.3080 -0.7628 -2.4564
H -1.2033 4.2692 -1.7249
H 3.8014 -4.6185 -3.5035
H -0.6641 -2.1022 -1.3996
N 1.1172 -3.1909 -3.1276
C -0.5653 1.6653 1.8505

CS[C@H]1c2ncnnc2[C@H](CC(=O)c2c[nH]nn2)[C@@H]2CCS[C@@H]21, C14H16N6OS2:

Harmonic vibrations (cm^-1): 14, 28, 36, 47, 50, 76, 85, 102, 118, 135, 159, 182, 186, 194, 222, 242, 247, 284, 311, 320, 360, 407, 461, 477, 503, 524, 546, 557, 582, 594, 613, 662, 689, 710, 721, 728, 729, 751, 774, 796, 815, 844, 853, 857, 867, 922, 956, 967, 974, 977, 980, 982, 995, 1025, 1029, 1036, 1039, 1080, 1102, 1111, 1122, 1122, 1148, 1183, 1192, 1194, 1218, 1228, 1244, 1262, 1268, 1277, 1285, 1310, 1315, 1326, 1345, 1346, 1357, 1363, 1375, 1381, 1405, 1415, 1456, 1460, 1472, 1484, 1486, 1494, 1497, 1577, 1590, 1598, 1749, 3034, 3038, 3044, 3048, 3049, 3059, 3069, 3076, 3099, 3123, 3127, 3143, 3150, 3205, 3301, 3664
Zero-point energy: 189.3 kcal/mol
Entropy at 298.15 K (vibrations below 60 cm^-1 counted as 60): 626.8 J/(mol K)
Rotational constants (GHz): 0.370, 0.147, 0.130

39
CS[C@H]1c2ncnnc2[C@H](CC(=O)c2c[nH]nn2)[C@@H]2CCS[C@@H]21 C14H16N6OS2
O -0.4300 1.6349 -2.3856
N 1.1190 -0.8463 -1.0264
H -1.0990 1.4672 2.0545
C 0.0664 -0.7542 -0.2349
C 0.3007 -0.0476 3.9317
H 0.2174 2.6449 0.2763
N 3.6624 3.5051 -2.3301
H 1.1361 -0.4679 4.4867
H 1.3770 2.6676 -4.4838
H 1.2476 1.2990 2.5215
C -0.4176 0.5893 0.2228
H 1.2319 -4.0760 -1.2784
N 1.5322 -2.0644 -1.4085
C 0.8693 -3.1122 -0.9502
C -1.5984 -0.6193 2.1600
C -3.3737 -2.8381 -0.8730
N -0.1899 -3.1077 -0.1214
C 0.5283 1.7041 -0.1891
C -0.5963 -1.9044 0.2367
H -0.1183 0.7834 4.4983
N 3.1649 3.4151 -3.5798
H -2.5826 -0.2027 2.3726
H 1.2927 -0.4069 2.0691
C 0.5169 1.9270 -1.6838
C 0.6749 0.3713 2.5229
H -4.2766 -2.7362 -1.4703
C -1.7856 -1.7449 1.1232
C 1.7074 2.5664 -2.2697
H 3.7148 3.7534 -4.3497
C -0.6338 0.5287 1.7440
C 1.9518 2.8402 -3.5940
N 2.7781 2.9886 -1.5356
S -0.9411 -1.3430 3.7039
H 1.5514 1.5170 0.1304
H -1.9861 -2.6941 1.6201
H -1.3842 0.7597 -0.2595
H -2.5183 -2.9563 -1.5326
H -3.4638 -3.7074 -0.2257
S -3.2460 -1.3332 0.1073

NC(=O)CSCc1ccc(N)cc1, C9H12N2OS:

Harmonic vibrations (cm^-1): 25, 45, 49, 73, 102, 169, 241, 274, 284, 312, 330, 363, 401, 416, 423, 482, 512, 540, 564, 625, 651, 669, 692, 749, 779, 798, 830, 846, 856, 859, 876, 939, 957, 972, 1033, 1091, 1098, 1144, 1166, 1194, 1202, 1235, 1260, 1280, 1308, 1343, 1361, 1374, 1444, 1469, 1476, 1560, 1610, 1634, 1657, 1675, 1761, 3054, 3070, 3111, 3134, 3167, 3170, 3183, 3186, 3567, 3584, 3669, 3728
Zero-point energy: 126.8 kcal/mol
Entropy at 298.15 K (vibrations below 60 cm^-1 counted as 60): 479.6 J/(mol K)
Rotational constants (GHz): 1.327, 0.404, 0.339

25
NC(=O)CSCc1ccc(N)cc1 C9H12N2OS
H -0.1617 -4.7732 0.1863
C -1.1956 1.7775 -1.1440
H 1.5934 0.2495 -0.4725
S -1.6124 2.0331 0.5888
H -0.3770 4.0877 -0.3578
C 0.0122 2.5500 -1.6539
H -1.0189 0.7231 -1.3436
C -0.1196 1.3147 1.3514
H 0.7428 1.9112 1.0531
H 1.9005 -2.1109 -1.0706
H -0.2733 1.4549 2.4209
C -0.6677 -1.1276 1.6267
H 0.9686 4.3281 -1.4390
O 0.7516 2.0710 -2.4931
H 1.0154 -4.3462 -0.9052
C 1.1788 -1.8407 -0.3108
C -0.5014 -2.4611 1.2899
H -1.3998 -0.8567 2.3769
C 0.0864 -0.1284 1.0102
H -1.0876 -3.2227 1.7877
H -2.0709 2.0937 -1.7123
C 0.4250 -2.8347 0.3114
N 0.1696 3.7961 -1.1484
N 0.6337 -4.1824 0.0113
C 1.0081 -0.5061 0.0365

C#CCc1ccc(C)o1, C8H8O:

Harmonic vibrations (cm^-1): 47, 111, 144, 182, 245, 271, 320, 371, 455, 619, 632, 647, 660, 667, 729, 801, 848, 950, 960, 968, 995, 1017, 1042, 1069, 1217, 1230, 1235, 1260, 1339, 1408, 1424, 1480, 1485, 1503, 1625, 1667, 2186, 3040, 3044, 3074, 3109, 3142, 3258, 3273, 3463
Zero-point energy: 84.6 kcal/mol
Entropy at 298.15 K (vibrations below 60 cm^-1 counted as 60): 384.2 J/(mol K)
Rotational constants (GHz): 5.737, 0.891, 0.778

17
C#CCc1ccc(C)o1 C8H8O
C -2.2164 -1.6904 -0.9643
O 0.5721 0.6985 -0.6580
C -0.3652 -0.2293 -0.3086
H 2.8478 2.1561 1.2848
C -1.2392 -0.7052 -1.4187
H 1.1664 0.3266 2.5291
H 1.9719 2.9578 -0.0241
C 2.3626 2.0021 0.3243
H -3.7238 -3.2277 -0.2589
H -0.8921 -1.2177 1.5435
H 3.1105 1.6632 -0.3918
H -0.6224 -1.1441 -2.2055
C -3.0172 -2.5062 -0.5859
C -0.2738 -0.5189 1.0092
H -1.7591 0.1439 -1.8668
C 0.8000 0.2871 1.5185
C 1.2778 1.0041 0.4731